# Conformers of O=C(OCCc1ccccc1)[C@@H](O)Cl, computed (gas phase, atoms numbered as in the SMILES, hydrogens last, ±0.1 kcal/mol)

conformer  shape                                                                                                                        ΔE (kcal/mol)
1          O1-C2-O3-C4 -6°; C2-O3-C4-C5 -81°; O3-C4-C5-C6 -179°; C4-C5-C6-C7 95°; O1-C2-C12-O13 -22°; hydrogen bond O13-H···O1 2.15 Å   0.00
2          O1-C2-O3-C4 -2°; C2-O3-C4-C5 176°; O3-C4-C5-C6 -65°; C4-C5-C6-C7 94°; O1-C2-C12-O13 -21°; hydrogen bond O13-H···O1 2.15 Å    0.47
3          O1-C2-O3-C4 -1°; C2-O3-C4-C5 -103°; O3-C4-C5-C6 66°; C4-C5-C6-C7 -98°; O1-C2-C12-O13 -18°; hydrogen bond O13-H···O1 2.12 Å   0.57
4          O1-C2-O3-C4 -5°; C2-O3-C4-C5 -161°; O3-C4-C5-C6 65°; C4-C5-C6-C7 -89°; O1-C2-C12-O13 -20°; hydrogen bond O13-H···O1 2.15 Å   0.61
5          O1-C2-O3-C4 -3°; C2-O3-C4-C5 -176°; O3-C4-C5-C6 -178°; C4-C5-C6-C7 90°; O1-C2-C12-O13 -20°; hydrogen bond O13-H···O1 2.14 Å  0.62